Computed conformers (isolated molecules, atoms numbered as in the SMILES, hydrogens last, ±0.004 eV)

CS(=O)(=O)C[C@@](N)(C#N)OC(F)(F)F:

conformer: shape, energy above the lowest (eV)
1: C1-S2-C5-C6 81°; S2-C5-C6-N7 64°; C5-C6-N7-H20 -55°; C5-C6-O10-C11 -161°; C6-O10-C11-F12 84°; hydrogen bond N7-H···O4 2.05 Å, 0.000
2: C1-S2-C5-C6 59°; S2-C5-C6-N7 44°; C5-C6-N7-H20 135°; C5-C6-O10-C11 164°; C6-O10-C11-F12 -84°; hydrogen bond N7-H···O4 2.01 Å, 0.065
3: C1-S2-C5-C6 -91°; S2-C5-C6-N7 42°; C5-C6-N7-H20 -69°; C5-C6-O10-C11 -160°; C6-O10-C11-F12 82°; hydrogen bond N7-H···O3 2.15 Å, 0.126
4: C1-S2-C5-C6 -163°; S2-C5-C6-N7 72°; C5-C6-N7-H20 -58°; C5-C6-O10-C11 -79°; C6-O10-C11-F12 -79°; hydrogen bond N7-H···O4 2.08 Å, 0.131
5: C1-S2-C5-C6 -86°; S2-C5-C6-N7 -66°; C5-C6-N7-H20 176°; C5-C6-O10-C11 -48°; C6-O10-C11-F12 80°; hydrogen bond N7-H···O3 2.04 Å, 0.139

CC(C)(O)NS(=O)(=O)[C@@H]1CCO[C@@H]1O:

1: C1-C2-O4-H21 -48°; C1-C2-N5-S6 87°; C2-N5-S6-O7 -32°; N5-S6-C9-C10 177°; O12-C13-O14-H29 -63°; hydrogen bond O4-H···O7 2.25 Å; hydrogen bond N5-H···O14 2.24 Å; hydrogen bond O14-H···O8 2.15 Å, 0.000
2: C1-C2-O4-H21 63°; C1-C2-N5-S6 -63°; C2-N5-S6-O7 -146°; N5-S6-C9-C10 177°; O12-C13-O14-H29 -127°; hydrogen bond O4-H···O8 2.10 Å; hydrogen bond O14-H···O7 1.91 Å, 0.028
3: C1-C2-O4-H21 177°; C1-C2-N5-S6 -179°; C2-N5-S6-O7 -110°; N5-S6-C9-C10 175°; O12-C13-O14-H29 -65°; hydrogen bond O4-H···O8 2.03 Å; hydrogen bond O14-H···O7 2.21 Å, 0.078
4: C1-C2-O4-H21 44°; C1-C2-N5-S6 -69°; C2-N5-S6-O7 -178°; N5-S6-C9-C10 -147°; O12-C13-O14-H29 -59°; hydrogen bond O4-H···O14 1.87 Å; hydrogen bond O14-H···O8 1.95 Å, 0.087
5: C1-C2-O4-H21 164°; C1-C2-N5-S6 -58°; C2-N5-S6-O7 -179°; N5-S6-C9-C10 75°; O12-C13-O14-H29 60°; hydrogen bond O4-H···O14 1.98 Å, 0.100